**Computed heats of reaction (gas phase, 298.15 K, machine-learned potential, ±0.04 eV)**

| reaction | type | reaction enthalpy (eV) |
| --- | --- | --- |
| Cc1ccc(C2CC(=O)NC2=O)cc1 + chlorine (ClCl) → Cc1ccc(C2C(=O)NC(=O)C2Cl)cc1 + hydrogen chloride (Cl) | chlorination of a saturated carbon | -1.087 |